**Calculated enthalpies of isomers (isolated molecules, 298.15 K, from a machine-learned potential, ±0.8 kJ/mol)**

C7H9NO2:

| isomer | enthalpy above the lowest of these (kJ/mol) |
| --- | --- |
| C=C(CC#N)CO/C=C\O | 0 |
| C=C(CC#N)CO/C=C/O | 17 |

C13H15FO:

| isomer | enthalpy above the lowest of these (kJ/mol) |
| --- | --- |
| CC(C)CC(=O)/C=C/c1ccc(F)cc1 | 0 |
| CC(C)CC(=O)/C=C\c1ccc(F)cc1 | 17 |

C5H10N2:

| isomer | enthalpy above the lowest of these (kJ/mol) |
| --- | --- |
| C/N=N/CC1CC1 | 0 |
| C/N=N\CC1CC1 | 37 |